**Calculated conformers of c1c[nH]c(CCC[C@@H]2CC[C@@H]3NCSc4cccnc4[C@@H]3C2)c1 (isolated molecules, atoms numbered as in the SMILES, hydrogens last, from a machine-learned potential, ±0.4 kJ/mol)**

conformer: shape | relative energy (kJ/mol)
1: N3-C4-C5-C6 119°; C4-C5-C6-C7 -70°; C5-C6-C7-C8 69°; C6-C7-C8-C9 -172° | 0.00
2: N3-C4-C5-C6 63°; C4-C5-C6-C7 178°; C5-C6-C7-C8 -180°; C6-C7-C8-C9 -61° | 3.26
3: N3-C4-C5-C6 -117°; C4-C5-C6-C7 57°; C5-C6-C7-C8 56°; C6-C7-C8-C9 -179° | 5.12
4: N3-C4-C5-C6 82°; C4-C5-C6-C7 -149°; C5-C6-C7-C8 93°; C6-C7-C8-C9 71°; hydrogen bond N3-H···N19 2.13 Å | 10.80
5: N3-C4-C5-C6 76°; C4-C5-C6-C7 179°; C5-C6-C7-C8 61°; C6-C7-C8-C9 178° | 15.04